Torsional profiles (computed, isolated molecules, the rest relaxed at each angle, atoms numbered as in the SMILES, hydrogens last, ±0.004 eV)

C1CON(C2CC2)C1

O3-N4-C5-C6 angle (degrees): torsional energy (eV)
-165: 0.190
-150: 0.160
-135: 0.158
-120: 0.120
-105: 0.034
-90: 0.000
-75: 0.017
-60: 0.078
-45: 0.133
-30: 0.220
-15: 0.263
0: 0.224
15: 0.263
30: 0.220
45: 0.133
60: 0.078
75: 0.017
90: 0.000
105: 0.034
120: 0.120
135: 0.158
150: 0.160
165: 0.190
180: 0.237

Cc1ccc([C@@H]2COC(=O)C2)cc1

C4-C5-C6-C7 angle (degrees): torsional energy (eV)
-165: 0.015
-150: 0.001
-135: 0.000
-120: 0.003
-105: 0.003
-90: 0.006
-75: 0.025
-60: 0.062
-45: 0.106
-30: 0.118
-15: 0.089
0: 0.052
15: 0.020
30: 0.002
45: 0.000
60: 0.003
75: 0.003
90: 0.008
105: 0.029
120: 0.062
135: 0.101
150: 0.123
165: 0.094
180: 0.048

C#CCCN

C2-C3-C4-N5 angle (degrees): torsional energy (eV)
-165: 0.048
-150: 0.101
-135: 0.157
-120: 0.175
-105: 0.140
-90: 0.074
-75: 0.015
-60: 0.000
-45: 0.043
-30: 0.131
-15: 0.223
0: 0.271
15: 0.223
30: 0.131
45: 0.043
60: 0.000
75: 0.015
90: 0.074
105: 0.140
120: 0.175
135: 0.157
150: 0.101
165: 0.048
180: 0.028

CC=C=CCCl

C3-C4-C5-Cl6 angle (degrees): torsional energy (eV)
-165: 0.090
-150: 0.050
-135: 0.016
-120: 0.000
-105: 0.006
-90: 0.033
-75: 0.070
-60: 0.098
-45: 0.100
-30: 0.082
-15: 0.062
0: 0.056
15: 0.062
30: 0.082
45: 0.100
60: 0.098
75: 0.070
90: 0.033
105: 0.006
120: 0.000
135: 0.016
150: 0.050
165: 0.090
180: 0.110